Computed geometry of CCC1(Cc2cc(C)cnc2N(CCN)C(=O)CO)CC1, C16H25N3O2 (gas phase, Å, at the energy minimum):

Rotational constants (GHz): 0.319, 0.281, 0.211

46
C16H25N3O2
C -0.8862 1.9788 3.1004
C -2.1331 1.8592 2.2320
C -1.9972 0.8518 1.1085
C -1.0711 1.3207 -0.0114
C -0.5915 0.2516 -0.9490
C -1.3624 -0.1704 -2.0282
C -0.9167 -1.1773 -2.8793
C -1.7305 -1.6376 -4.0523
C 0.3314 -1.7257 -2.6024
N 1.1112 -1.3251 -1.5967
C 0.6597 -0.3611 -0.7987
N 1.5441 0.0496 0.2418
C 1.4870 -0.6402 1.5294
C 1.8322 -2.1240 1.4106
N 3.0986 -2.4204 0.7648
C 2.5818 0.8830 -0.0317
O 3.4368 1.1878 0.7882
C 2.6469 1.4802 -1.4305
O 3.6804 2.4205 -1.4913
C -3.2228 0.0560 0.7625
C -2.0798 -0.5992 1.4939
H -0.6594 1.0268 3.5807
H -1.0289 2.7228 3.8827
H -0.0113 2.2749 2.5223
H -2.9790 1.5685 2.8589
H -2.3854 2.8340 1.8046
H -1.5996 2.0858 -0.5858
H -0.2016 1.8017 0.4358
H -2.3187 0.3047 -2.2135
H -1.3077 -2.5393 -4.4901
H -2.7563 -1.8510 -3.7553
H -1.7628 -0.8708 -4.8262
H 0.7299 -2.5175 -3.2252
H 0.4895 -0.5142 1.9525
H 2.2033 -0.1325 2.1718
H 1.0486 -2.6432 0.8571
H 1.8332 -2.5425 2.4190
H 3.0397 -2.1536 -0.2104
H 3.8436 -1.8742 1.1789
H 1.6891 1.9505 -1.6722
H 2.8076 0.6712 -2.1485
H 4.1185 2.3623 -0.6294
H -4.1269 0.2682 1.3143
H -3.3782 -0.2406 -0.2644
H -2.2109 -0.8301 2.5418
H -1.4951 -1.3199 0.9398